One bond to hydrogen stretched or pressed, computed positions (Å) and forces (eV/Å, ±0.009). Atoms in the order of the SMILES, hydrogens last

| molecule | bond | relaxed length (Å) | length (Å) | force on H, away from its neighbour (eV/Å) | energy above the relaxed shape (eV) |
| --- | --- | --- | --- | --- | --- |
| Cc1ccc([C@H]2C(=O)OC[C@@H]2S)cc1 | C1–H15 | 1.088 | 1.002 | 3.704 | 0.147 |
| N#CC(O)(C#N)CC1CCC1 | C9–H16 | 1.090 | 1.417 | -4.403 | 0.978 |
| CN(/C=C/c1cccs1)CCl | C10–H20 | 1.084 | 0.997 | 3.802 | 0.150 |
| OCc1cc(C(F)(F)F)[nH]n1 | C4–H15 | 1.075 | 0.946 | 6.903 | 0.392 |

## Cc1ccc([C@H]2C(=O)OC[C@@H]2S)cc1

{"atoms": ["C", "C", "C", "C", "C", "C", "C", "O", "O", "C", "C", "S", "C", "C", "H", "H", "H", "H", "H", "H", "H", "H", "H", "H", "H", "H"],
 "positions": [[-0.591, 1.265, 3.964], [-0.276, 0.768, 2.582], [-1.093, -0.179, 1.96], [-0.787, -0.671, 0.698], [0.348, -0.226, 0.021], [0.653, -0.69, -1.37], [0.418, -2.174, -1.636], [0.549, -3.096, -0.892], [0.022, -2.334, -2.928], [-0.046, -1.065, -3.593], [-0.191, -0.048, -2.47], [0.334, 1.591, -3.015], [1.164, 0.719, 0.636], [0.854, 1.21, 1.9], [-1.58, 1.287, 4.124], [-0.197, 2.267, 4.12], [-0.147, 0.614, 4.718], [-1.974, -0.539, 2.474], [-1.427, -1.42, 0.248], [1.708, -0.505, -1.597], [0.875, -0.908, -4.156], [-0.892, -1.087, -4.273], [-1.231, -0.004, -2.147], [0.042, 2.211, -1.865], [2.05, 1.072, 0.124], [1.502, 1.943, 2.362]],
 "forces": [[3.446, -0.061, -0.528], [0.058, -0.013, -0.011], [0.036, 0.037, 0.011], [-0.046, -0.032, -0.014], [0.014, 0.002, -0.005], [-0.01, 0.009, 0.037], [-0.003, 0.072, -0.055], [0.006, -0.057, 0.043], [-0.007, -0.035, 0.006], [-0.026, 0.006, -0.024], [0.019, 0.014, 0.004], [-0.001, -0.005, 0.012], [-0.014, -0.008, -0.007], [-0.004, -0.018, -0.026], [-3.658, 0.071, 0.575], [0.069, -0.007, -0.013], [0.07, 0.001, -0.015], [-0.014, -0.016, 0.004], [0.026, 0.026, 0.013], [0.011, 0.001, -0.01], [0.007, 0.003, -0.002], [0.012, 0.0, 0.007], [-0.009, 0.001, 0.001], [0.001, -0.004, -0.006], [0.009, 0.004, -0.006], [0.009, 0.01, 0.009]]}

## N#CC(O)(C#N)CC1CCC1

{"atoms": ["N", "C", "C", "O", "C", "N", "C", "C", "C", "C", "C", "H", "H", "H", "H", "H", "H", "H", "H", "H", "H"],
 "positions": [[1.383, -0.071, 3.218], [1.563, -0.246, 2.09], [1.811, -0.434, 0.64], [3.158, -0.167, 0.33], [1.468, -1.832, 0.285], [1.238, -2.925, -0.013], [0.965, 0.554, -0.167], [-0.527, 0.452, 0.064], [-1.341, -0.708, -0.562], [-2.472, 0.306, -0.836], [-1.423, 1.432, -0.725], [3.724, -0.779, 0.81], [1.204, 0.383, -1.217], [1.328, 1.547, 0.102], [-0.755, 0.532, 1.129], [-0.739, -1.146, -1.768], [-1.561, -1.574, 0.057], [-3.177, 0.342, -0.008], [-3.021, 0.214, -1.769], [-0.983, 1.652, -1.699], [-1.706, 2.364, -0.24]],
 "forces": [[0.005, -0.005, -0.028], [-0.008, 0.005, 0.045], [-0.011, -0.025, -0.03], [-0.002, 0.002, 0.006], [0.004, 0.014, 0.008], [0.01, -0.017, 0.009], [0.023, 0.06, 0.052], [0.128, -0.073, -0.346], [1.477, -0.982, -3.021], [0.173, -0.056, -0.29], [-0.006, 0.041, -0.022], [-0.002, -0.001, -0.005], [-0.025, -0.014, -0.013], [-0.004, -0.005, 0.008], [-0.021, -0.071, 0.018], [-1.853, 1.349, 3.759], [0.139, -0.136, -0.278], [-0.007, -0.056, 0.062], [-0.012, 0.009, 0.027], [-0.01, -0.015, 0.032], [0.001, -0.023, 0.005]]}

## CN(/C=C/c1cccs1)CCl

{"atoms": ["C", "N", "C", "C", "C", "C", "C", "C", "S", "C", "Cl", "H", "H", "H", "H", "H", "H", "H", "H", "H", "H"],
 "positions": [[2.445, -1.351, 0.218], [1.911, -0.52, -0.841], [0.629, -0.012, -0.679], [-0.234, -0.343, 0.295], [-1.594, 0.154, 0.384], [-2.484, -0.081, 1.403], [-3.737, 0.563, 1.216], [-3.786, 1.277, 0.056], [-2.312, 1.168, -0.816], [2.831, 0.303, -1.51], [3.491, 1.677, -0.475], [2.516, -0.803, 1.162], [1.807, -2.221, 0.356], [3.438, -1.687, -0.068], [0.341, 0.692, -1.452], [0.062, -1.02, 1.085], [-2.237, -0.693, 2.257], [-4.56, 0.499, 1.91], [-4.603, 1.858, -0.337], [3.64, -0.211, -1.786], [2.367, 0.794, -2.357]],
 "forces": [[0.033, 0.013, -0.029], [-0.094, 0.034, 0.012], [-0.012, -0.001, -0.018], [0.006, -0.015, 0.017], [-0.007, 0.019, 0.0], [-0.018, 0.0, 0.006], [0.045, -0.004, -0.033], [-0.009, -0.003, 0.015], [-0.002, -0.002, 0.0], [-2.974, 1.856, 0.969], [0.006, 0.032, 0.022], [-0.002, -0.004, 0.007], [-0.008, -0.001, 0.001], [-0.006, -0.004, 0.006], [0.004, -0.013, 0.016], [0.001, 0.005, -0.001], [0.003, 0.0, 0.003], [-0.019, 0.0, 0.014], [0.001, -0.001, -0.003], [3.108, -1.942, -1.014], [-0.054, 0.029, 0.013]]}

## OCc1cc(C(F)(F)F)[nH]n1

{"atoms": ["O", "C", "C", "C", "C", "C", "F", "F", "F", "N", "N", "H", "H", "H", "H", "H"],
 "positions": [[-0.441, 0.853, 3.22], [0.299, -0.08, 2.468], [0.03, 0.035, 1.0], [0.753, -0.497, -0.087], [0.033, -0.11, -1.191], [0.263, -0.339, -2.644], [1.425, 0.172, -3.052], [-0.709, 0.237, -3.365], [0.277, -1.637, -2.949], [-1.029, 0.596, -0.747], [-1.047, 0.694, 0.587], [-1.19, 1.125, 2.68], [1.358, 0.092, 2.66], [0.066, -1.099, 2.792], [1.552, -1.003, -0.073], [-1.749, 1.027, -1.298]],
 "forces": [[-0.007, 0.002, -0.006], [0.002, 0.009, -0.015], [-0.04, 0.027, -0.062], [-5.707, 3.598, -0.114], [-0.082, 0.057, 0.065], [-0.013, 0.005, -0.028], [0.003, 0.001, 0.005], [0.002, 0.004, 0.006], [0.004, -0.012, 0.008], [0.004, -0.009, -0.039], [-0.018, 0.009, 0.022], [0.005, -0.002, 0.006], [-0.003, -0.002, 0.008], [0.005, -0.008, 0.01], [5.836, -3.685, 0.123], [0.008, 0.005, 0.011]]}